Conformers of CC(=O)[C@@H]1[C@H](C(=O)c2cccc3nnoc23)CCC[C@H]1Br, calculated (isolated molecules, atoms numbered as in the SMILES, hydrogens last, machine-learned potential, ±0.1 kcal/mol)

conformer: shape | energy above the lowest (kcal/mol)
1: C1-C2-C4-C5 -135°; C4-C5-C6-O7 -10°; C5-C6-C8-C9 161°; C2 on C4 axial; C6 on C5 equatorial; Br21 on C20 axial | 0.00
2: C1-C2-C4-C5 -118°; C4-C5-C6-O7 -81°; C5-C6-C8-C9 168°; C2 on C4 equatorial; C6 on C5 axial; Br21 on C20 equatorial | 0.69
3: C1-C2-C4-C5 118°; C4-C5-C6-O7 -23°; C5-C6-C8-C9 176°; C2 on C4 equatorial; C6 on C5 axial; Br21 on C20 equatorial | 1.68